## Geometry (calculated, gas phase, Å, at the energy minimum)

23
C8H14O
C 1.458 -0.084 0.404
C -2.021 0.492 -1.119
H 0.391 0.962 2.519
H 1.737 -2.146 -0.455
H 1.969 -0.799 -1.608
H 0.945 -0.336 3.600
C 1.419 -1.145 -0.734
H -2.279 1.309 -1.792
H -1.748 -1.444 -2.170
H 2.337 0.564 0.468
H -1.540 0.567 1.029
H -2.958 0.054 -0.779
C 0.185 0.523 -0.266
C 1.171 0.216 2.692
C -0.102 -0.855 -0.816
H 0.569 1.129 -1.096
C -1.152 -0.583 -1.871
O 1.234 -0.719 1.638
H -1.283 2.112 0.210
C -1.193 1.031 0.106
H -0.705 -0.151 -2.767
H -0.562 -1.428 -0.007
H 2.129 0.733 2.813
SMILES: CO[C@H]1C[C@@H]2CCC[C@H]21

37
C12H23OP
C 0.678 -0.537 0.062
C -0.701 -0.970 0.570
H -0.916 3.528 0.670
C -0.372 2.837 -1.326
H -1.290 3.309 -1.679
H 1.620 1.114 -0.923
C 2.025 -2.727 1.210
C -3.327 -2.380 0.029
H -0.010 1.601 1.579
H 3.606 0.560 0.254
H -2.714 -2.908 0.763
H 2.906 -3.095 1.734
H -2.046 1.367 0.182
C 0.610 1.974 0.764
C -0.466 1.313 -1.298
H -4.374 -2.519 0.284
H 0.657 4.082 0.146
O -3.082 -0.992 0.027
P 1.974 -0.893 1.341
H 3.443 -0.968 -0.638
C 0.695 0.933 -0.368
C -1.806 0.838 -0.744
C -0.022 3.231 0.124
C 3.481 -0.517 0.356
H -0.320 0.879 -2.291
H -2.606 1.057 -1.453
H -3.139 -2.811 -0.960
H -0.690 -2.040 0.781
H 1.591 2.175 1.193
H 0.432 3.138 -1.999
H 0.922 -1.146 -0.819
H 2.069 -3.059 0.170
H -1.593 -1.202 -1.374
C -1.791 -0.646 -0.445
H -0.946 -0.460 1.505
H 4.353 -0.904 0.884
H 1.150 -3.165 1.688
SMILES: CO[C@H]1C[C@H]2CCC[C@H]2[C@@H](P(C)C)C1

37
C12H23OP
C 1.568 -0.417 -0.884
H -2.188 3.200 -0.192
H -2.446 -0.172 1.194
C -0.031 -1.294 0.800
C -0.319 0.129 1.278
H -1.222 -1.143 3.779
H 0.059 1.649 -2.972
H -0.753 -1.518 0.005
H -2.435 -1.922 2.786
C -1.673 -0.044 1.957
H 1.499 1.699 -1.187
H 2.473 -1.684 -2.964
H 1.536 -2.452 -0.131
H 0.420 0.359 2.059
H -3.440 2.444 -1.197
H -1.524 2.399 -3.143
O 2.892 -0.405 -1.390
H 2.005 1.203 0.415
H -0.677 -3.152 1.762
H -0.347 3.084 -2.007
H 0.501 -2.221 2.671
C -2.667 2.254 -0.453
H 2.112 -1.239 1.014
C -0.132 1.169 0.171
C -1.506 -1.356 2.749
H -0.204 2.176 0.596
C -0.377 -2.140 2.028
H 4.183 -1.366 -2.605
C -0.737 2.156 -2.430
H 3.249 -2.452 -1.562
C 1.289 0.993 -0.385
H -1.960 0.800 2.585
C 3.206 -1.541 -2.164
P -1.454 1.054 -1.144
C 1.370 -1.437 0.234
H -3.147 1.845 0.434
H 0.878 -0.658 -1.707
SMILES: CO[C@H]1C[C@H]2CCC[C@@H]2[C@H](P(C)C)C1

26
C9H16O
H 0.823 -1.266 -1.096
H 1.655 0.992 -1.662
O -0.690 2.462 -0.478
C 1.016 -0.587 -0.254
H 1.414 1.515 0.008
H 1.456 -2.353 2.443
C 2.049 -1.229 0.655
H 2.412 -0.492 1.374
H 2.914 -1.633 0.130
H 1.479 -3.325 0.990
C -1.903 3.012 -0.936
H -2.124 0.477 0.217
H -0.039 0.088 1.451
C -0.441 1.173 -1.012
C -1.262 0.057 -0.299
C -0.234 -0.590 0.610
H -1.997 4.000 -0.496
H -0.673 1.194 -2.083
H -2.765 2.408 -0.639
C 1.051 0.840 -0.770
H -0.877 -2.143 2.031
H -1.626 -0.670 -1.030
H -0.686 -2.676 0.364
H -1.903 3.101 -2.027
C 1.229 -2.339 1.378
C -0.276 -2.016 1.131
SMILES: COC1C[C@H]2CCC[C@@H]2C1

26
C9H16O
C 0.802 -0.955 -0.141
H -0.223 3.427 2.897
C 0.115 -0.638 -2.432
H 1.285 -1.709 0.481
C -1.015 -1.407 -1.748
H 1.833 0.512 1.125
C 0.931 0.423 0.521
H -1.580 0.775 -0.415
H -2.356 -0.192 0.839
H 0.116 1.814 3.563
C -1.404 0.020 0.356
H -0.941 -2.464 -2.015
H -0.074 0.437 -2.370
H 1.649 -2.019 -1.831
H 1.179 2.507 2.318
C 1.330 -1.005 -1.581
H -1.022 -2.107 0.316
C -0.738 -1.220 -0.250
O -0.700 1.906 1.661
H -2.010 -1.063 -2.032
H -0.321 -0.033 2.222
H 0.952 1.211 -0.238
C 0.143 2.432 2.659
H 0.233 -0.891 -3.484
H 2.183 -0.343 -1.733
C -0.367 0.582 1.311
SMILES: CO[C@@H]1C[C@@H]2CCC[C@@H]2C1

43
C15H23N3O2
H -1.902 -3.486 -0.026
N 1.349 -3.145 -0.758
C -0.048 -4.176 -1.996
C -0.998 -2.892 0.094
H 2.435 0.719 0.629
H 1.798 -2.574 -0.061
H 2.758 2.447 0.544
H -2.422 0.195 4.076
H -0.560 0.126 -2.404
C -1.343 -1.420 -0.118
H -0.649 -3.032 1.117
C -1.606 1.565 -0.013
H 0.454 1.296 2.336
C 2.167 1.637 0.111
H -1.710 -1.246 -1.130
H 1.754 -0.488 -1.731
C -1.436 1.912 1.472
H 2.344 2.501 -1.850
H -1.996 2.812 1.746
C 1.549 0.522 -2.094
C 2.470 1.517 -1.386
H -1.727 2.477 -0.599
C -0.187 -0.487 0.188
O -1.957 0.815 2.212
N 1.202 -4.335 -2.513
H 0.345 3.048 2.139
O 0.755 -0.881 0.850
C 0.687 1.931 0.286
C 0.026 -3.406 -0.860
H -0.989 1.237 4.004
H -0.909 -4.625 -2.457
C 0.069 0.853 -1.886
C 0.092 2.091 1.684
N 2.051 -3.702 -1.755
C -1.989 1.069 3.598
H 0.499 2.871 -0.251
H -2.608 1.944 3.817
H -2.486 0.944 -0.170
H 3.510 1.228 -1.539
H -2.145 -1.131 0.565
H -0.153 1.833 -2.319
C -0.262 0.928 -0.390
H 1.769 0.511 -3.162
SMILES: CO[C@H]1C[C@H]2CCCC[C@]2(C(=O)CCc2cnn[nH]2)C1